Reaction enthalpies from bond strengths, computed (gas phase, 298.15 K, bond dissociation enthalpies in kJ/mol, from a machine-learned potential, ±2 kJ/mol)

COc1ccc(C(O)C(O)Cc2cccs2)cc1 + hydrogen bromide, Br -> OC(Br)Cc1cccs1 + COc1ccc(CO)cc1; broken C-C in COc1ccc(C(O)C(O)Cc2cccs2)cc1 314.9, Br-H in hydrogen bromide, Br 364.7; formed C-Br in OC(Br)Cc1cccs1 290.5, C-H in COc1ccc(CO)cc1 350.6; ΔH 679.6 - 641.1 = 38.5 kJ/mol

NCCOc1ccccc1 + bromine, BrBr -> hydrogen bromide, Br + NC(Br)COc1ccccc1; broken H-C in NCCOc1ccccc1 385.5, Br-Br in bromine, BrBr 192.5; formed H-Br in hydrogen bromide, Br 364.7, C-Br in NC(Br)COc1ccccc1 281.3; ΔH 578.0 - 646.0 = -68.0 kJ/mol

CC(=O)C1CC(=O)N(Br)C1 + methane, C -> CC(=O)C1CC(=O)N(C)C1 + hydrogen bromide, Br; broken N-Br in CC(=O)C1CC(=O)N(Br)C1 225.5, C-H in methane, C 438.0; formed N-C in CC(=O)C1CC(=O)N(C)C1 392.4, Br-H in hydrogen bromide, Br 364.7; ΔH 663.5 - 757.1 = -93.6 kJ/mol